**Geometry (computed, gas phase, Å, at the energy minimum)**

49
C17H25N3OS3
O -0.70 3.38 1.44
H -1.52 0.35 4.28
H -1.75 -1.63 -2.03
C 0.41 0.55 3.35
H -1.77 2.39 2.91
H -1.71 3.12 -0.29
C -0.91 3.05 2.79
H -1.08 0.32 1.83
H 0.64 -2.66 -2.81
C 0.95 -3.41 -5.25
S 0.70 -0.70 -5.33
H -2.03 1.89 0.92
H 0.16 -0.90 1.81
S 0.53 2.35 3.65
C 1.68 -0.24 -3.88
C 1.70 -4.31 -5.54
H -1.09 3.97 3.33
C -0.19 1.61 -0.20
H -1.54 -0.70 -3.50
C -0.07 -0.12 5.76
H 0.32 1.30 -3.31
H 2.45 0.41 -4.27
C -1.00 -1.26 -2.73
H -0.87 -2.41 -5.42
H 1.35 1.73 1.27
C -0.54 -0.13 4.34
C 0.74 0.95 0.82
H -0.67 -1.17 4.06
S 0.36 1.22 6.70
C -1.24 2.50 0.47
H 1.43 0.21 3.53
N 0.04 -1.24 6.44
C -0.28 -2.46 -3.35
H 2.18 -1.12 -3.49
C -0.07 -0.31 -1.95
C 0.05 -2.33 -4.84
H -1.58 -0.02 -0.45
N 0.46 -1.01 7.71
C 0.00 0.18 1.92
H -1.61 1.16 -1.75
C -0.94 0.61 -1.08
H 2.37 -5.09 -5.82
H 1.43 0.29 0.29
H 0.53 -0.95 -1.29
N 0.68 0.22 8.01
C 0.88 0.51 -2.81
H 1.60 1.00 -2.15
H -0.89 -3.36 -3.25
H 0.42 2.26 -0.83

Structure: C#C[C@H]1CC[C@H](C[C@@H]2CC[C@H](Cc3nnns3)SCOC2)CCS1

49
C17H25N3OS3
H 3.15 2.08 -0.60
N -5.22 -1.78 0.33
O 0.62 -2.11 2.89
H 3.06 0.26 -1.93
H 0.74 3.29 -0.17
H -2.32 -0.74 0.39
C -2.14 -0.69 1.47
H 1.99 -1.93 1.36
C 0.66 1.27 -0.84
H 2.26 0.24 0.18
C 0.41 -0.49 1.00
C -4.31 -2.64 0.71
H -0.16 -3.88 3.33
H 4.30 3.00 -2.44
H 1.41 1.40 1.18
H -1.90 -2.07 3.10
H -0.64 0.11 2.80
H 0.99 -3.92 1.96
H 0.18 0.70 -2.86
C 2.89 4.39 -3.06
H -0.42 1.32 -0.69
N -5.08 -3.00 -1.53
H 0.08 -1.13 0.18
H 0.62 -0.64 -1.82
C 3.22 3.08 -2.50
C 1.27 0.64 0.41
S 2.64 1.84 -3.71
H 2.37 6.42 -3.93
H 0.66 3.16 -1.91
H 2.93 3.81 -0.53
H -2.96 -0.10 1.89
H -0.99 1.10 1.40
H 1.89 -0.62 2.54
S -1.16 -3.30 1.22
C 0.18 -3.35 2.44
H 2.37 -0.44 -3.38
H -4.30 -1.92 2.67
C -2.24 -2.09 2.06
C 1.30 -1.30 1.94
C 2.61 5.47 -3.52
S -3.97 -3.76 -0.53
C -3.69 -2.60 2.07
C 2.28 0.39 -2.68
C 2.64 2.92 -1.09
C 0.87 0.39 -2.08
N -5.63 -2.01 -0.94
C -0.83 0.07 1.72
H -3.72 -3.59 2.52
C 1.12 2.73 -1.02

Structure: C#C[C@H]1CC[C@H](C[C@@H]2CC[C@@H](Cc3nnns3)SCOC2)CCS1